A distorted molecule: computed positions (Å) and forces (kJ/mol/Å, ±0.9); atoms in the order of the SMILES, hydrogens last

## C#C/C(O)=C\C(C)=O

Energy above the relaxed shape: 154.2 kJ/mol

atom x y z Fx Fy Fz
C1 1.502 1.824 2.050 -92.5 -44.2 -65.0
C2 0.574 1.303 1.465 100.2 31.2 75.6
C3 -0.607 0.771 0.962 -378.6 -173.0 -357.6
O4 -1.835 1.325 1.416 194.0 -106.5 -52.4
C5 -0.798 -0.137 -0.147 488.5 265.8 348.8
C6 0.386 -0.727 -0.782 536.9 61.6 247.1
C7 0.160 -1.717 -1.802 -256.7 -239.0 -437.9
O8 1.657 -0.552 -0.408 -524.4 -4.1 -117.3
H9 2.354 2.273 2.461 49.0 23.5 28.6
H10 -1.550 1.991 2.026 -15.7 69.0 71.9
H11 -1.696 -0.463 -0.476 -273.8 -48.3 -62.4
H12 -0.533 -2.587 -1.414 133.0 150.7 -52.2
H13 1.058 -2.189 -2.365 -127.9 105.3 145.0
H14 -0.552 -1.262 -2.721 167.9 -92.2 227.6

Bond to hydrogen, length, relaxed length, force on H away from its neighbour:
C1–H9 1.047 1.062 61.2
O4–H10 0.947 0.961 90.1
C5–H11 1.010 1.080 279.2
C7–H12 1.178 1.092 -206.7
C7–H13 1.160 1.084 -212.2
C7–H14 1.248 1.090 -296.9